## Effects of one substituent, calculated (isolated molecules, 298.15 K, ±2 kJ/mol)

### Bond dissociation enthalpy

{"substituent": "chloro", "molecule": "CC(C)(C)N1CCC(Cl)CC1", "product": "CC(C)(C)N1C[CH]C(Cl)CC1 + [H]", "bond_dissociation_enthalpy_kj_per_mol": 414.7}
{"substituent": "tert-butyl", "molecule": "CC(C)(C)C1CCN(C(C)(C)C)CC1", "product": "CC(C)(C)C1[CH]CN(C(C)(C)C)CC1 + [H]", "bond_dissociation_enthalpy_kj_per_mol": 417.0}
{"substituent": "formyl", "molecule": "CC(C)(C)N1CCC(C=O)CC1", "product": "CC(C)(C)N1C[CH]C(C=O)CC1 + [H]", "bond_dissociation_enthalpy_kj_per_mol": 418.5}
{"substituent": "phenyl", "molecule": "CC(C)(C)N1CCC(c2ccccc2)CC1", "product": "CC(C)(C)N1C[CH]C(c2ccccc2)CC1 + [H]", "bond_dissociation_enthalpy_kj_per_mol": 419.2}
{"substituent": "H", "molecule": "CC(C)(C)N1CCCCC1", "product": "CC(C)(C)N1C[CH]CCC1 + [H]", "bond_dissociation_enthalpy_kj_per_mol": 419.4}
{"substituent": "isopropyl", "molecule": "CC(C)C1CCN(C(C)(C)C)CC1", "product": "CC(C)C1[CH]CN(C(C)(C)C)CC1 + [H]", "bond_dissociation_enthalpy_kj_per_mol": 419.6}
{"substituent": "ethyl", "molecule": "CCC1CCN(C(C)(C)C)CC1", "product": "CCC1[CH]CN(C(C)(C)C)CC1 + [H]", "bond_dissociation_enthalpy_kj_per_mol": 420.0}
{"substituent": "hydroxymethyl", "molecule": "CC(C)(C)N1CCC(CO)CC1", "product": "CC(C)(C)N1C[CH]C(CO)CC1 + [H]", "bond_dissociation_enthalpy_kj_per_mol": 420.5}
{"substituent": "acetamido", "molecule": "CC(=O)NC1CCN(C(C)(C)C)CC1", "product": "CC(=O)NC1[CH]CN(C(C)(C)C)CC1 + [H]", "bond_dissociation_enthalpy_kj_per_mol": 421.0}
{"substituent": "hydroxy", "molecule": "CC(C)(C)N1CCC(O)CC1", "product": "CC(C)(C)N1C[CH]C(O)CC1 + [H]", "bond_dissociation_enthalpy_kj_per_mol": 421.4}
{"substituent": "methoxycarbonyl", "molecule": "COC(=O)C1CCN(C(C)(C)C)CC1", "product": "COC(=O)C1[CH]CN(C(C)(C)C)CC1 + [H]", "bond_dissociation_enthalpy_kj_per_mol": 422.9}
{"substituent": "acetoxy", "molecule": "CC(=O)OC1CCN(C(C)(C)C)CC1", "product": "CC(=O)OC1[CH]CN(C(C)(C)C)CC1 + [H]", "bond_dissociation_enthalpy_kj_per_mol": 425.5}

{"substituent": "4-pyridyl", "molecule": "CC1(c2ccncc2)OCCO1", "product": "[CH3] + c1cc([C]2OCCO2)ccn1", "bond_dissociation_enthalpy_kj_per_mol": 319.7}
{"substituent": "silyl", "molecule": "CC1([SiH3])OCCO1", "product": "[CH3] + [SiH3][C]1OCCO1", "bond_dissociation_enthalpy_kj_per_mol": 330.7}
{"substituent": "4-methoxyphenyl", "molecule": "COc1ccc(C2(C)OCCO2)cc1", "product": "COc1ccc([C]2OCCO2)cc1 + [CH3]", "bond_dissociation_enthalpy_kj_per_mol": 331.4}
{"substituent": "carboxy", "molecule": "CC1(C(=O)O)OCCO1", "product": "[CH3] + O=C(O)[C]1OCCO1", "bond_dissociation_enthalpy_kj_per_mol": 337.1}
{"substituent": "cyano", "molecule": "CC1(C#N)OCCO1", "product": "[CH3] + N#C[C]1OCCO1", "bond_dissociation_enthalpy_kj_per_mol": 350.9}
{"substituent": "tert-butyl", "molecule": "CC(C)(C)C1(C)OCCO1", "product": "CC(C)(C)[C]1OCCO1 + [CH3]", "bond_dissociation_enthalpy_kj_per_mol": 357.9}
{"substituent": "methyl", "molecule": "CC1(C)OCCO1", "product": "[CH3] + C[C]1OCCO1", "bond_dissociation_enthalpy_kj_per_mol": 362.7}
{"substituent": "ethyl", "molecule": "CCC1(C)OCCO1", "product": "CC[C]1OCCO1 + [CH3]", "bond_dissociation_enthalpy_kj_per_mol": 364.6}
{"substituent": "benzyl", "molecule": "CC1(Cc2ccccc2)OCCO1", "product": "[CH3] + c1ccc(C[C]2OCCO2)cc1", "bond_dissociation_enthalpy_kj_per_mol": 367.4}
{"substituent": "hydroxymethyl", "molecule": "CC1(CO)OCCO1", "product": "[CH3] + OC[C]1OCCO1", "bond_dissociation_enthalpy_kj_per_mol": 368.7}
{"substituent": "phenoxy", "molecule": "CC1(Oc2ccccc2)OCCO1", "product": "[CH3] + c1ccc(O[C]2OCCO2)cc1", "bond_dissociation_enthalpy_kj_per_mol": 390.0}
{"substituent": "fluoro", "molecule": "CC1(F)OCCO1", "product": "[CH3] + F[C]1OCCO1", "bond_dissociation_enthalpy_kj_per_mol": 409.3}

### Proton affinity

{"substituent": "cyano", "molecule": "N#CN1CCN(CO)CC1", "product": "N#CN1CC[NH+](CO)CC1", "proton_affinity_kj_per_mol": 901.0}
{"substituent": "fluoro", "molecule": "OCN1CCN(F)CC1", "product": "OC[NH+]1CCN(F)CC1", "proton_affinity_kj_per_mol": 918.9}
{"substituent": "chloro", "molecule": "OCN1CCN(Cl)CC1", "product": "OC[NH+]1CCN(Cl)CC1", "proton_affinity_kj_per_mol": 921.5}
{"substituent": "carboxy", "molecule": "O=C(O)N1CCN(CO)CC1", "product": "O=C(O)N1CC[NH+](CO)CC1", "proton_affinity_kj_per_mol": 925.6}
{"substituent": "ethynyl", "molecule": "C#CN1CCN(CO)CC1", "product": "C#CN1CC[NH+](CO)CC1", "proton_affinity_kj_per_mol": 930.4}
{"substituent": "methoxycarbonyl", "molecule": "COC(=O)N1CCN(CO)CC1", "product": "COC(=O)N1CC[NH+](CO)CC1", "proton_affinity_kj_per_mol": 933.7}
{"substituent": "acetoxy", "molecule": "CC(=O)ON1CCN(CO)CC1", "product": "CC(=O)ON1CC[NH+](CO)CC1", "proton_affinity_kj_per_mol": 935.9}
{"substituent": "H", "molecule": "OCN1CCNCC1", "product": "OC[NH+]1CCNCC1", "proton_affinity_kj_per_mol": 951.6}
{"substituent": "benzyl", "molecule": "OCN1CCN(Cc2ccccc2)CC1", "product": "OC[NH+]1CCN(Cc2ccccc2)CC1", "proton_affinity_kj_per_mol": 956.1}
{"substituent": "isopropyl", "molecule": "CC(C)N1CCN(CO)CC1", "product": "CC(C)N1CC[NH+](CO)CC1", "proton_affinity_kj_per_mol": 958.9}
{"substituent": "aminomethyl", "molecule": "NCN1CCN(CO)CC1", "product": "NCN1CC[NH+](CO)CC1", "proton_affinity_kj_per_mol": 964.1}
{"substituent": "vinyl", "molecule": "C=CN1CCN(CO)CC1", "product": "C=CN1CC[NH+](CO)CC1", "proton_affinity_kj_per_mol": 968.7}